A distorted molecule: calculated positions (Å) and forces (eV/Å, ±0.009); atoms in the order of the SMILES, hydrogens last

CSC[C@@](O)(C#N)CC(=O)O

Energy above the relaxed shape: 0.361 eV

20
positions, forces
C 2.418 1.239 1.770 -0.153 1.089 0.717
S 0.915 0.380 2.195 -0.621 -0.523 0.026
C 0.517 -0.556 0.690 1.796 1.104 -0.862
C -0.295 0.277 -0.325 1.376 -0.486 -1.293
O -1.374 0.884 0.252 0.292 1.444 2.415
C 0.615 1.291 -1.016 -1.799 -2.046 1.789
N 1.335 2.043 -1.472 1.477 1.583 -1.078
C -0.828 -0.610 -1.463 0.179 -0.059 0.097
C -1.941 -1.492 -0.923 -0.396 2.060 -3.125
O -1.811 -2.371 -0.168 0.382 -2.296 2.363
O -3.127 -1.221 -1.540 0.937 0.437 0.120
H 2.231 2.045 1.063 0.099 0.010 0.150
H 2.770 1.655 2.749 -0.090 -0.368 -1.003
H 3.121 0.558 1.346 0.603 -0.430 -0.067
H -0.061 -1.387 0.975 -0.765 -0.945 0.447
H 1.463 -0.937 0.211 -0.873 0.404 0.486
H -1.000 1.288 1.121 -0.986 -0.818 -1.741
H -1.217 0.050 -2.226 -0.173 -0.005 -0.165
H -0.010 -1.216 -1.916 -0.628 0.277 0.495
H -3.729 -1.866 -1.183 -0.657 -0.432 0.228